## Proton affinities (calculated, isolated molecules, 298.15 K, ±0.4 kcal/mol)

### C=C(C)C(C)OO

| ion formed | atom | proton affinity (kcal/mol) |
| --- | --- | --- |
| C=C(C)C(C)[OH+]O | O | 186.5 |
| C=C(C)C(C)O[OH2+] | O | 181.3 |

### N#CCNC(N)=O

| ion formed | atom | proton affinity (kcal/mol) |
| --- | --- | --- |
| N#CCNC(N)=[OH+] | O | 203.5 |

### CSc1cc(O)n[nH]1

| ion formed | atom | proton affinity (kcal/mol) |
| --- | --- | --- |
| CSc1cc(O)[nH+][nH]1 | N | 218.0 |
| C[SH+]c1cc(O)n[nH]1 | S | 190.4 |
| CSc1cc([OH2+])n[nH]1 | O | 176.4 |

### C=C(C)c1ccncc1

| ion formed | atom | proton affinity (kcal/mol) |
| --- | --- | --- |
| C=C(C)c1cc[nH+]cc1 | N | 227.6 |